Bond dissociation enthalpy by substituent (computed, gas phase, 298.15 K, from a machine-learned potential, ±2 kJ/mol):

substituent	molecule	product	bond dissociation enthalpy (kJ/mol)
propynyl	CC#CCC(O)S(C)(=O)=O	[CH2]C#CC + CS(=O)(=O)[CH]O	307
4-(trifluoromethyl)phenyl	CS(=O)(=O)C(O)Cc1ccc(C(F)(F)F)cc1	CS(=O)(=O)[CH]O + [CH2]c1ccc(C(F)(F)F)cc1	308
acetyl	CC(=O)CC(O)S(C)(=O)=O	[CH2]C(C)=O + CS(=O)(=O)[CH]O	345
tert-butyl	CC(C)(C)CC(O)S(C)(=O)=O	[CH2]C(C)(C)C + CS(=O)(=O)[CH]O	358
trifluoromethyl	CS(=O)(=O)C(O)CC(F)(F)F	CS(=O)(=O)[CH]O + [CH2]C(F)(F)F	359
H	CC(O)S(C)(=O)=O	[CH3] + CS(=O)(=O)[CH]O	363
propargyl	C#CCCC(O)S(C)(=O)=O	C#CC[CH2] + CS(=O)(=O)[CH]O	364

substituent	molecule	product	bond dissociation enthalpy (kJ/mol)
dimethylamino	CN(C)c1ccc2ccc(C(N)=O)cc2n1	CN(C)c1[c]cc2ccc(C(N)=O)cc2n1 + [H]	463
tert-butyl	CC(C)(C)c1ccc2ccc(C(N)=O)cc2n1	CC(C)(C)c1[c]cc2ccc(C(N)=O)cc2n1 + [H]	467
vinyl	C=Cc1ccc2ccc(C(N)=O)cc2n1	C=Cc1[c]cc2ccc(C(N)=O)cc2n1 + [H]	469
isopropyl	CC(C)c1ccc2ccc(C(N)=O)cc2n1	CC(C)c1[c]cc2ccc(C(N)=O)cc2n1 + [H]	471
methyl	Cc1ccc2ccc(C(N)=O)cc2n1	Cc1[c]cc2ccc(C(N)=O)cc2n1 + [H]	472
amino	NC(=O)c1ccc2ccc(N)nc2c1	NC(=O)c1ccc2c[c]c(N)nc2c1 + [H]	472
aminomethyl	NCc1ccc2ccc(C(N)=O)cc2n1	NCc1[c]cc2ccc(C(N)=O)cc2n1 + [H]	472
cyclopropyl	NC(=O)c1ccc2ccc(C3CC3)nc2c1	NC(=O)c1ccc2c[c]c(C3CC3)nc2c1 + [H]	473
hydroxymethyl	NC(=O)c1ccc2ccc(CO)nc2c1	NC(=O)c1ccc2c[c]c(CO)nc2c1 + [H]	475
methylthio	CSc1ccc2ccc(C(N)=O)cc2n1	CSc1[c]cc2ccc(C(N)=O)cc2n1 + [H]	476
mercapto	NC(=O)c1ccc2ccc(S)nc2c1	NC(=O)c1ccc2c[c]c(S)nc2c1 + [H]	476
acetamido	CC(=O)Nc1ccc2ccc(C(N)=O)cc2n1	CC(=O)Nc1[c]cc2ccc(C(N)=O)cc2n1 + [H]	477
ethynyl	C#Cc1ccc2ccc(C(N)=O)cc2n1	C#Cc1[c]cc2ccc(C(N)=O)cc2n1 + [H]	478
acetoxy	CC(=O)Oc1ccc2ccc(C(N)=O)cc2n1	CC(=O)Oc1[c]cc2ccc(C(N)=O)cc2n1 + [H]	478
hydroxy	NC(=O)c1ccc2ccc(O)nc2c1	NC(=O)c1ccc2c[c]c(O)nc2c1 + [H]	481
methoxycarbonyl	COC(=O)c1ccc2ccc(C(N)=O)cc2n1	COC(=O)c1[c]cc2ccc(C(N)=O)cc2n1 + [H]	482
acetyl	CC(=O)c1ccc2ccc(C(N)=O)cc2n1	CC(=O)c1[c]cc2ccc(C(N)=O)cc2n1 + [H]	482
formyl	NC(=O)c1ccc2ccc(C=O)nc2c1	NC(=O)c1ccc2c[c]c(C=O)nc2c1 + [H]	483
carbamoyl	NC(=O)c1ccc2ccc(C(N)=O)nc2c1	NC(=O)c1ccc2c[c]c(C(N)=O)nc2c1 + [H]	485
carboxy	NC(=O)c1ccc2ccc(C(=O)O)nc2c1	NC(=O)c1ccc2c[c]c(C(=O)O)nc2c1 + [H]	486

substituent	molecule	product	bond dissociation enthalpy (kJ/mol)
2-furyl	CC(=O)OOCc1ccco1	CC(=O)O[O] + [CH2]c1ccco1	249
4-nitrophenyl	CC(=O)OOCc1ccc([N+](=O)[O-])cc1	CC(=O)O[O] + [CH2]c1ccc([N+](=O)[O-])cc1	262
cyano	CC(=O)OOCC#N	CC(=O)O[O] + [CH2]C#N	266
4-aminophenyl	CC(=O)OOCc1ccc(N)cc1	CC(=O)O[O] + [CH2]c1ccc(N)cc1	266
4-methylphenyl	CC(=O)OOCc1ccc(C)cc1	CC(=O)O[O] + [CH2]c1ccc(C)cc1	266
4-methoxyphenyl	COc1ccc(COOC(C)=O)cc1	[CH2]c1ccc(OC)cc1 + CC(=O)O[O]	267
methoxycarbonyl	COC(=O)COOC(C)=O	[CH2]C(=O)OC + CC(=O)O[O]	288
dimethylphosphino	CC(=O)OOCP(C)C	CC(=O)O[O] + [CH2]P(C)C	294
dihydroxyboryl	CC(=O)OOCB(O)O	CC(=O)O[O] + [CH2]B(O)O	302
chloro	CC(=O)OOCCl	CC(=O)O[O] + [CH2]Cl	309
H	COOC(C)=O	[CH3] + CC(=O)O[O]	309
cyclobutyl	CC(=O)OOCC1CCC1	CC(=O)O[O] + [CH2]C1CCC1	316
carboxymethyl	CC(=O)OOCCC(=O)O	CC(=O)O[O] + [CH2]CC(=O)O	320
allyl	C=CCCOOC(C)=O	[CH2]CC=C + CC(=O)O[O]	320
cyanomethyl	CC(=O)OOCCC#N	CC(=O)O[O] + [CH2]CC#N	323
methoxymethyl	COCCOOC(C)=O	[CH2]COC + CC(=O)O[O]	323
benzyl	CC(=O)OOCCc1ccccc1	CC(=O)O[O] + [CH2]Cc1ccccc1	324
hydroxymethyl	CC(=O)OOCCO	CC(=O)O[O] + [CH2]CO	334
hydroxy	CC(=O)OOCO	CC(=O)O[O] + [CH2]O	337
fluoro	CC(=O)OOCF	CC(=O)O[O] + [CH2]F	344